**Bonds broken and formed, computed (gas phase, 298.15 K, bond dissociation enthalpies in kcal/mol, from a machine-learned potential, ±0.5 kcal/mol)**

[O-][N+]#Cc1ccc(Cl)cc1 + C -> CC#[N+][O-] + Clc1ccccc1; broken C-C in [O-][N+]#Cc1ccc(Cl)cc1 110.8, C-H in C 104.7; formed C-C in CC#[N+][O-] 97.4, C-H in Clc1ccccc1 113.4; ΔH 215.5 - 210.8 = 4.7 kcal/mol

CC(C)CC=CS + S -> CC(C)CS + C=CS; broken C-C in CC(C)CC=CS 101.6, S-H in S 90.9; formed C-S in CC(C)CS 75.0, C-H in C=CS 111.3; ΔH 192.5 - 186.3 = 6.2 kcal/mol